Bond strengths, calculated (isolated molecules, 298.15 K, ±0.5 kcal/mol)

NCOC(=O)C(O)[N+](=O)[O-]:

bond  radicals formed                      bond dissociation enthalpy (kcal/mol)
C-N   [NH2] + [CH2]OC(=O)C(O)[N+](=O)[O-]  92.8
C-O   [CH2]N + [O]C(=O)C(O)[N+](=O)[O-]    93.3
C-O   NC[O] + O=[C]C(O)[N+](=O)[O-]        102.6
C-C   NCO[C]=O + O=[N+]([O-])[CH]O         75.9
C-O   NCOC(=O)[CH][N+](=O)[O-] + [OH]      97.8
N-H   [NH]COC(=O)C(O)[N+](=O)[O-] + [H]    104.7
C-H   N[CH]OC(=O)C(O)[N+](=O)[O-] + [H]    97.8
C-H   NCOC(=O)[C](O)[N+](=O)[O-] + [H]     89.9
O-H   NCOC(=O)C([O])[N+](=O)[O-] + [H]     110.7
C-N   NCOC(=O)[CH]O + O=[N+][O-]           44.2

C#CC(Cc1ccco1)=NC:

bond  radicals formed              bond dissociation enthalpy (kcal/mol)
C-C   [C]#C + CN=[C]Cc1ccco1       123.9
C-C   C#C[C]=NC + [CH2]c1ccco1     70.8
C-C   C#CC([CH2])=NC + [c]1ccco1   101.5
C-N   C#CC(=[N])Cc1ccco1 + [CH3]   77.6
C-H   [C]#CC(Cc1ccco1)=NC + [H]    132.6
C-H   C#CC([CH]c1ccco1)=NC + [H]   79.2
C-H   C#CC(Cc1[c]cco1)=NC + [H]    120.0
C-H   C#CC(Cc1c[c]co1)=NC + [H]    119.8
C-H   C#CC(Cc1cc[c]o1)=NC + [H]    119.8
C-H   C#CC(Cc1ccco1)=N[CH2] + [H]  84.8

CSCC(N)(C#N)C(C)=O:

bond  radicals formed               bond dissociation enthalpy (kcal/mol)
C-S   [CH3] + CC(=O)C(N)(C#N)C[S]   74.6
C-S   C[S] + [CH2]C(N)(C#N)C(C)=O   73.8
C-C   [CH2]SC + CC(=O)[C](N)C#N     53.6
C-N   CSC[C](C#N)C(C)=O + [NH2]     70.6
C-C   CSC[C](N)C(C)=O + [C]#N       91.1
C-C   CSC[C](N)C#N + C[C]=O         62.3
C-C   CSCC(N)([C]=O)C#N + [CH3]     86.6
C-H   [CH2]SCC(N)(C#N)C(C)=O + [H]  94.7
C-H   CS[CH]C(N)(C#N)C(C)=O + [H]   93.5
N-H   CSCC([NH])(C#N)C(C)=O + [H]   102.0
C-H   [CH2]C(=O)C(N)(C#N)CSC + [H]  95.9